**Bond dissociation enthalpies, calculated (gas phase, 298.15 K, some bonds left out, ±3 kJ/mol)**

COC(OC(=O)c1cn[nH]c1)Oc1cccc(CCO)c1

bond  radicals formed                                 bond dissociation enthalpy (kJ/mol)
C-O   [CH3] + [O]C(OC(=O)c1cn[nH]c1)Oc1cccc(CCO)c1    367.8
C-O   C[O] + O=C(O[CH]Oc1cccc(CCO)c1)c1cn[nH]c1       395.7
C-O   CO[CH]Oc1cccc(CCO)c1 + [O]C(=O)c1cn[nH]c1       395.7
C-O   COC([O])Oc1cccc(CCO)c1 + O=[C]c1cn[nH]c1        432.6
C-C   COC(O[C]=O)Oc1cccc(CCO)c1 + [c]1cn[nH]c1        489.4
C-O   CO[CH]OC(=O)c1cn[nH]c1 + [O]c1cccc(CCO)c1       311.1
C-O   COC([O])OC(=O)c1cn[nH]c1 + OCCc1c[c]ccc1        439.6
C-C   COC(OC(=O)c1cn[nH]c1)Oc1c[c]ccc1 + [CH2]CO      437.8
C-C   [CH2]c1cccc(OC(OC)OC(=O)c2cn[nH]c2)c1 + [CH2]O  318.4
C-O   [CH2]Cc1cccc(OC(OC)OC(=O)c2cn[nH]c2)c1 + [OH]   402.5
C-H   [CH2]OC(OC(=O)c1cn[nH]c1)Oc1cccc(CCO)c1 + [H]   411.4
C-H   CO[C](OC(=O)c1cn[nH]c1)Oc1cccc(CCO)c1 + [H]     422.1
C-H   COC(OC(=O)c1[c]n[nH]c1)Oc1cccc(CCO)c1 + [H]     497.3
N-H   COC(OC(=O)C1=C[N]N=C1)Oc1cccc(CCO)c1 + [H]      471.4
C-H   COC(OC(=O)c1[c][nH]nc1)Oc1cccc(CCO)c1 + [H]     501.9
C-H   COC(OC(=O)c1cn[nH]c1)Oc1[c]ccc(CCO)c1 + [H]     482.0
C-H   COC(OC(=O)c1cn[nH]c1)Oc1c[c]cc(CCO)c1 + [H]     472.1
C-H   COC(OC(=O)c1cn[nH]c1)Oc1cc[c]c(CCO)c1 + [H]     474.8
C-H   COC(OC(=O)c1cn[nH]c1)Oc1cccc([CH]CO)c1 + [H]    383.4
C-H   COC(OC(=O)c1cn[nH]c1)Oc1cccc(C[CH]O)c1 + [H]    402.2
O-H   COC(OC(=O)c1cn[nH]c1)Oc1cccc(CC[O])c1 + [H]     446.3
C-H   COC(OC(=O)c1cn[nH]c1)Oc1[c]c(CCO)ccc1 + [H]     471.2

COC(OC(F)(F)F)c1nnc[nH]1

bond  radicals formed                     bond dissociation enthalpy (kJ/mol)
C-O   [CH3] + [O]C(OC(F)(F)F)c1nnc[nH]1   366.1
C-O   C[O] + FC(F)(F)O[CH]c1nnc[nH]1      336.7
C-O   CO[CH]c1nnc[nH]1 + [O]C(F)(F)F      366.1
C-O   COC([O])c1nnc[nH]1 + F[C](F)F       432.3
C-F   COC(O[C](F)F)c1nnc[nH]1 + [F]       534.3
C-C   CO[CH]OC(F)(F)F + [c]1nnc[nH]1      454.7
C-H   [CH2]OC(OC(F)(F)F)c1nnc[nH]1 + [H]  415.8
C-H   CO[C](OC(F)(F)F)c1nnc[nH]1 + [H]    384.0
C-H   COC(OC(F)(F)F)c1nn[c][nH]1 + [H]    497.9
N-H   COC(OC(F)(F)F)C1=NN=C[N]1 + [H]     445.3

COC(Oc1c(NC(C)=O)cc(C)c(C)c1[N+](=O)[O-])OC(F)(F)F

bond  radicals formed                                               bond dissociation enthalpy (kJ/mol)
C-O   C[O] + CC(=O)Nc1cc(C)c(C)c([N+](=O)[O-])c1O[CH]OC(F)(F)F      403.0
C-O   CO[CH]OC(F)(F)F + CC(=O)Nc1cc(C)c(C)c([N+](=O)[O-])c1[O]      272.0
C-O   COC([O])OC(F)(F)F + CC(=O)Nc1[c]c([N+](=O)[O-])c(C)c(C)c1     454.3
C-N   COC(Oc1[c]cc(C)c(C)c1[N+](=O)[O-])OC(F)(F)F + CC([NH])=O      474.0
C-N   COC(Oc1c([NH])cc(C)c(C)c1[N+](=O)[O-])OC(F)(F)F + C[C]=O      356.8
C-C   COC(Oc1c(N[C]=O)cc(C)c(C)c1[N+](=O)[O-])OC(F)(F)F + [CH3]     374.3
C-C   COC(Oc1c(NC(C)=O)c[c]c(C)c1[N+](=O)[O-])OC(F)(F)F + [CH3]     435.7
C-C   COC(Oc1c([N+](=O)[O-])[c]c(C)cc1NC(C)=O)OC(F)(F)F + [CH3]     442.7
C-O   CO[CH]Oc1c(NC(C)=O)cc(C)c(C)c1[N+](=O)[O-] + [O]C(F)(F)F      436.6
C-O   COC([O])Oc1c(NC(C)=O)cc(C)c(C)c1[N+](=O)[O-] + F[C](F)F       437.9
C-F   COC(O[C](F)F)Oc1c(NC(C)=O)cc(C)c(C)c1[N+](=O)[O-] + [F]       537.3
C-H   [CH2]OC(Oc1c(NC(C)=O)cc(C)c(C)c1[N+](=O)[O-])OC(F)(F)F + [H]  417.2
C-H   CO[C](Oc1c(NC(C)=O)cc(C)c(C)c1[N+](=O)[O-])OC(F)(F)F + [H]    417.4
N-H   COC(Oc1c([N]C(C)=O)cc(C)c(C)c1[N+](=O)[O-])OC(F)(F)F + [H]    420.3
C-H   [CH2]C(=O)Nc1cc(C)c(C)c([N+](=O)[O-])c1OC(OC)OC(F)(F)F + [H]  410.2
C-H   COC(Oc1c(NC(C)=O)[c]c(C)c(C)c1[N+](=O)[O-])OC(F)(F)F + [H]    473.4
C-H   [CH2]c1cc(NC(C)=O)c(OC(OC)OC(F)(F)F)c([N+](=O)[O-])c1C + [H]  381.8
C-H   [CH2]c1c(C)cc(NC(C)=O)c(OC(OC)OC(F)(F)F)c1[N+](=O)[O-] + [H]  374.4

COC(Oc1ccccc1)c1ccnnc1C

bond  radicals formed                    bond dissociation enthalpy (kJ/mol)
C-O   [CH3] + Cc1nnccc1C([O])Oc1ccccc1   357.2
C-O   C[O] + Cc1nnccc1[CH]Oc1ccccc1      316.3
C-O   CO[CH]c1ccnnc1C + [O]c1ccccc1      230.6
C-O   COC([O])c1ccnnc1C + [c]1ccccc1     424.8
C-C   CO[CH]Oc1ccccc1 + Cc1[c]ccnn1      414.8
C-C   COC(Oc1ccccc1)c1[c]nncc1 + [CH3]   425.8
C-H   [CH2]OC(Oc1ccccc1)c1ccnnc1C + [H]  411.5
C-H   CO[C](Oc1ccccc1)c1ccnnc1C + [H]    359.6
C-H   COC(Oc1[c]cccc1)c1ccnnc1C + [H]    473.6
C-H   COC(Oc1c[c]ccc1)c1ccnnc1C + [H]    471.2
C-H   COC(Oc1cc[c]cc1)c1ccnnc1C + [H]    475.7
C-H   COC(Oc1ccccc1)c1[c]cnnc1C + [H]    470.4
C-H   COC(Oc1ccccc1)c1c[c]nnc1C + [H]    455.8
C-H   [CH2]c1nnccc1C(OC)Oc1ccccc1 + [H]  384.5